**Conformers of Cl/C=C/C=C\Br, calculated (isolated molecules, atoms numbered as in the SMILES, hydrogens last, from a machine-learned potential, ±0.1 kcal/mol)**

| conformer | shape | relative energy (kcal/mol) |
| --- | --- | --- |
| 1 | C2-C3-C4-C5 -180° | 0.00 |
| 2 | C2-C3-C4-C5 -19° | 3.56 |